**Bond dissociation enthalpies, computed (isolated molecules, 298.15 K, ±0.02 eV)**

**CCCc1cccc(CN)c1**

bond: radicals formed | bond dissociation enthalpy (eV)
C-H: CCCc1cc[c]c(CN)c1 + [H] | 4.888
C-H: CCCc1[c]ccc(CN)c1 + [H] | 4.886
C-H: CCCc1c[c]cc(CN)c1 + [H] | 4.870
C-H: CCCc1[c]c(CN)ccc1 + [H] | 4.868
C-C: [CH2]CC + NCc1c[c]ccc1 | 4.450
C-H: [CH2]CCc1cccc(CN)c1 + [H] | 4.400
N-H: CCCc1cccc(C[NH])c1 + [H] | 4.353
C-H: C[CH]Cc1cccc(CN)c1 + [H] | 4.293
C-C: CCCc1c[c]ccc1 + [CH2]N | 4.116
C-C: [CH3] + [CH2]Cc1cccc(CN)c1 | 3.902
C-H: CC[CH]c1cccc(CN)c1 + [H] | 3.814
C-H: CCCc1cccc([CH]N)c1 + [H] | 3.480
C-C: [CH2]C + [CH2]c1cccc(CN)c1 | 3.327
C-N: [CH2]c1cccc(CCC)c1 + [NH2] | 3.167

**CCCc1cccc(Cc2ccccc2)c1**

C-H: CCCc1cc[c]c(Cc2ccccc2)c1 + [H] | 4.894
C-H: CCCc1cccc(Cc2cc[c]cc2)c1 + [H] | 4.894
C-H: CCCc1[c]ccc(Cc2ccccc2)c1 + [H] | 4.887
C-H: CCCc1[c]c(Cc2ccccc2)ccc1 + [H] | 4.886
C-H: CCCc1cccc(Cc2[c]cccc2)c1 + [H] | 4.879
C-H: CCCc1cccc(Cc2c[c]ccc2)c1 + [H] | 4.875
C-H: CCCc1c[c]cc(Cc2ccccc2)c1 + [H] | 4.871
C-C: [CH2]CC + [c]1cccc(Cc2ccccc2)c1 | 4.467
C-H: [CH2]CCc1cccc(Cc2ccccc2)c1 + [H] | 4.401
C-H: C[CH]Cc1cccc(Cc2ccccc2)c1 + [H] | 4.285
C-C: [CH2]c1cccc(CCC)c1 + [c]1ccccc1 | 3.939
C-C: CCCc1c[c]ccc1 + [CH2]c1ccccc1 | 3.937
C-C: [CH3] + [CH2]Cc1cccc(Cc2ccccc2)c1 | 3.917
C-H: CC[CH]c1cccc(Cc2ccccc2)c1 + [H] | 3.825
C-H: CCCc1cccc([CH]c2ccccc2)c1 + [H] | 3.600
C-C: [CH2]C + [CH2]c1cccc(Cc2ccccc2)c1 | 3.341

**CCCc1cccc(Cl)c1**

C-H: CCCc1cc[c]c(Cl)c1 + [H] | 4.974
C-H: CCCc1[c]c(Cl)ccc1 + [H] | 4.956
C-H: CCCc1[c]ccc(Cl)c1 + [H] | 4.910
C-H: CCCc1c[c]cc(Cl)c1 + [H] | 4.887
C-C: [CH2]CC + Clc1c[c]ccc1 | 4.475
C-H: [CH2]CCc1cccc(Cl)c1 + [H] | 4.403
C-H: C[CH]Cc1cccc(Cl)c1 + [H] | 4.297
C-Cl: CCCc1c[c]ccc1 + [Cl] | 4.206
C-C: [CH3] + [CH2]Cc1cccc(Cl)c1 | 3.908
C-H: CC[CH]c1cccc(Cl)c1 + [H] | 3.831
C-C: [CH2]C + [CH2]c1cccc(Cl)c1 | 3.343

**CCCc1cccc(N)c1**

C-H: CCCc1[c]ccc(N)c1 + [H] | 4.919
C-H: CCCc1cc[c]c(N)c1 + [H] | 4.917
C-H: CCCc1[c]c(N)ccc1 + [H] | 4.902
C-H: CCCc1c[c]cc(N)c1 + [H] | 4.868
C-N: CCCc1c[c]ccc1 + [NH2] | 4.501
C-C: [CH2]CC + Nc1c[c]ccc1 | 4.443
C-H: [CH2]CCc1cccc(N)c1 + [H] | 4.396
C-H: C[CH]Cc1cccc(N)c1 + [H] | 4.292
N-H: CCCc1cccc([NH])c1 + [H] | 3.929
C-C: [CH3] + [CH2]Cc1cccc(N)c1 | 3.899
C-H: CC[CH]c1cccc(N)c1 + [H] | 3.831
C-C: [CH2]C + [CH2]c1cccc(N)c1 | 3.330